Conformers (calculated, isolated molecules, atoms numbered as in the SMILES, hydrogens last, machine-learned potential, ±0.1 kcal/mol)

**Cl[C@@H](Cc1nnn[nH]1)c1cnn[nH]1**

conformer: shape, ΔE (kcal/mol)
- 1: Cl1-C2-C3-C4 50°; C2-C3-C4-N5 67°; Cl1-C2-C9-C10 96°; hydrogen bond N13-H···N5 1.97 Å, 0.00
- 2: Cl1-C2-C3-C4 -167°; C2-C3-C4-N5 4°; Cl1-C2-C9-C10 -18°; hydrogen bond N13-H···N5 2.18 Å, 1.12
- 3: Cl1-C2-C3-C4 69°; C2-C3-C4-N5 123°; Cl1-C2-C9-C10 -136°, 2.24
- 4: Cl1-C2-C3-C4 -176°; C2-C3-C4-N5 72°; Cl1-C2-C9-C10 156°, 2.64

19
Cl[C@@H](Cc1nnn[nH]1)c1cnn[nH]1 conformer 1, 0.00 kcal/mol
Cl -0.6443 1.7216 1.3994
C 0.6568 1.0045 0.3721
C 0.9495 -0.4139 0.8743
C -0.2607 -1.2666 1.0406
N -1.0519 -1.7224 0.0946
N -2.0255 -2.4390 0.7170
N -1.8486 -2.4359 1.9900
N -0.7423 -1.7044 2.2105
C 0.3394 1.1328 -1.0707
C 0.7368 2.0831 -1.9803
N 0.1947 1.7870 -3.1886
N -0.5180 0.6997 -3.0701
N -0.4396 0.3003 -1.7982
H 1.5309 1.6190 0.5677
H 1.6324 -0.8949 0.1736
H 1.4553 -0.3368 1.8355
H -0.4260 -1.5303 3.1483
H 1.3652 2.9434 -1.8348
H -0.9042 -0.5470 -1.4808

19
Cl[C@@H](Cc1nnn[nH]1)c1cnn[nH]1 conformer 2, 1.12 kcal/mol
Cl 1.2151 2.7092 -0.7113
C 0.1670 1.3194 -0.3095
C 0.5586 0.1700 -1.2404
C -0.4443 -0.9324 -1.2291
N -1.5943 -0.9525 -0.5931
N -2.1874 -2.1392 -0.9107
N -1.4464 -2.8211 -1.7049
N -0.3427 -2.0787 -1.9175
C 0.3073 1.0033 1.1419
C 1.2481 1.3242 2.0887
N 0.8872 0.7563 3.2710
N -0.2265 0.1027 3.1038
N -0.5869 0.2518 1.8238
H -0.8506 1.6340 -0.5295
H 0.6375 0.5602 -2.2556
H 1.5412 -0.2066 -0.9537
H 0.3894 -2.4194 -2.5157
H 2.1279 1.9323 1.9943
H -1.4003 -0.2135 1.4476

19
Cl[C@@H](Cc1nnn[nH]1)c1cnn[nH]1 conformer 3, 2.24 kcal/mol
Cl -0.9287 2.1897 -0.7413
C -1.2645 0.4519 -0.3470
C -0.5901 -0.4565 -1.3659
C 0.8960 -0.4889 -1.3028
N 1.6164 -1.5746 -1.1334
N 2.9153 -1.1709 -1.1554
N 2.9997 0.1015 -1.3278
N 1.7357 0.5495 -1.4285
C -0.8758 0.1679 1.0576
C -0.1996 -0.8709 1.6495
N -0.1836 -0.6664 2.9965
N -0.8054 0.4425 3.2655
N -1.2370 0.9480 2.1027
H -2.3420 0.3680 -0.4702
H -0.9317 -1.4775 -1.1966
H -0.9181 -0.1582 -2.3610
H 1.5389 1.5300 -1.5325
H 0.2731 -1.7263 1.2012
H -1.6985 1.8413 2.0895

19
Cl[C@@H](Cc1nnn[nH]1)c1cnn[nH]1 conformer 4, 2.64 kcal/mol
Cl 0.0567 -0.7148 3.0439
C -0.4193 -0.4552 1.3375
C -0.4498 1.0548 1.0688
C -0.9366 1.3147 -0.3120
N -2.1751 1.1654 -0.7243
N -2.1640 1.4462 -2.0556
N -0.9777 1.7519 -2.4532
N -0.1905 1.6744 -1.3666
C 0.5107 -1.1742 0.4246
C 0.3556 -1.6429 -0.8566
N 1.5542 -2.1192 -1.2949
N 2.4381 -1.9739 -0.3522
N 1.8191 -1.3901 0.6843
H -1.4228 -0.8573 1.2295
H 0.5462 1.4712 1.2159
H -1.1277 1.5252 1.7777
H 0.7984 1.8370 -1.4439
H -0.5245 -1.6611 -1.4748
H 2.3091 -1.2523 1.5519

**Cl[C@@H](NC#Cc1ccccc1)c1ccoc1**

- 1: Cl1-C2-N3-C4 72°; Cl1-C2-C12-C13 -172°, 0.00
- 2: Cl1-C2-N3-C4 72°; Cl1-C2-C12-C13 -173°, 0.05
- 3: Cl1-C2-N3-C4 70°; Cl1-C2-C12-C13 -172°, 0.19
- 4: Cl1-C2-N3-C4 -62°; Cl1-C2-C12-C13 -58°, 0.83
- 5: Cl1-C2-N3-C4 75°; Cl1-C2-C12-C13 -50°, 0.92